Geometry and vibrations (calculated, isolated molecules, Å, at the energy minimum):

C=C[C@H]1[C@@H](B(O)O)C[C@@]1(CO)C(=O)Oc1nnno1, C9H12BN3O6

Vibrational wavenumbers, cm⁻¹: 20, 30, 34, 48, 64, 78, 90, 100, 110, 124, 178, 212, 214, 259, 286, 307, 322, 340, 341, 374, 425, 447, 494, 508, 550, 569, 616, 646, 678, 687, 707, 714, 728, 758, 784, 829, 871, 914, 929, 937, 955, 980, 984, 1004, 1030, 1032, 1033, 1049, 1058, 1069, 1084, 1104, 1136, 1147, 1172, 1184, 1236, 1257, 1274, 1278, 1318, 1328, 1338, 1383, 1390, 1410, 1417, 1422, 1430, 1468, 1500, 1512, 1614, 1688, 1854, 3027, 3044, 3065, 3068, 3119, 3128, 3131, 3147, 3243, 3820, 3834, 3851
Zero-point energy: 604 kJ/mol
Entropy at 298.15 K (vibrations below 60 cm^-1 counted as 60): 588.5 J/(mol K)
Rotational constants (GHz): 0.710, 0.221, 0.190

31
C=C[C@H]1[C@@H](B(O)O)C[C@@]1(CO)C(=O)Oc1nnno1 C9H12BN3O6
C 2.0564 -1.8324 -0.7006
C 1.4091 -0.8908 -0.0128
C -0.0046 -1.0159 0.4470
C -0.2324 -0.7139 1.9643
B 0.9069 -0.8787 3.0423
O 2.0666 -1.5666 2.8514
O 0.6891 -0.2982 4.2542
C -0.7001 0.7181 1.5858
C -0.8919 0.2392 0.1347
C -2.3235 -0.1647 -0.1858
O -3.1585 0.9588 -0.3792
C -0.3570 1.1533 -0.9219
O 0.1505 2.2211 -0.7936
O -0.4717 0.5432 -2.1783
C 0.0518 1.2350 -3.1915
N 1.1794 0.9995 -3.7768
N 1.2070 1.9371 -4.7813
N 0.1870 2.6611 -4.7876
O -0.6443 2.2228 -3.7180
H 3.0791 -1.6932 -1.0181
H 1.5672 -2.7571 -0.9782
H 1.9278 0.0308 0.2392
H -0.4297 -1.9519 0.0815
H -1.0951 -1.2912 2.3065
H 2.1771 -1.8826 1.9511
H 1.4222 -0.4430 4.8568
H -1.5821 1.1041 2.0952
H 0.0935 1.4584 1.6623
H -2.6936 -0.8093 0.6168
H -2.3526 -0.7275 -1.1164
H -3.2336 1.4345 0.4509

NS(=O)(=O)[C@H]1CCC[C@H](OC(F)(F)F)C1, C7H12F3NO3S

Vibrational wavenumbers, cm⁻¹: 24, 46, 49, 91, 114, 151, 184, 206, 235, 255, 277, 335, 359, 370, 414, 451, 461, 474, 506, 516, 560, 589, 630, 640, 653, 712, 776, 838, 854, 881, 896, 918, 922, 933, 1024, 1033, 1058, 1077, 1090, 1116, 1140, 1168, 1184, 1187, 1217, 1250, 1275, 1285, 1304, 1328, 1336, 1366, 1375, 1386, 1398, 1403, 1409, 1427, 1483, 1491, 1499, 1511, 1593, 3040, 3044, 3050, 3053, 3073, 3094, 3097, 3106, 3109, 3122, 3538, 3651
Zero-point energy: 549 kJ/mol
Entropy at 298.15 K (vibrations below 60 cm^-1 counted as 60): 502.4 J/(mol K)
Rotational constants (GHz): 1.061, 0.282, 0.255

27
NS(=O)(=O)[C@H]1CCC[C@H](OC(F)(F)F)C1 C7H12F3NO3S
N 0.0676 -3.3981 1.3305
S -1.0411 -2.4675 0.5461
O -2.1187 -2.2157 1.4506
O -1.2701 -3.0591 -0.7360
C -0.1722 -0.9347 0.3020
C 1.0532 -1.1144 -0.5871
C 1.7474 0.2293 -0.7941
C 0.7911 1.2609 -1.3819
C -0.4585 1.4063 -0.5318
O -0.0790 1.9203 0.7767
C -0.3748 3.2010 0.9990
F 0.1797 4.0256 0.0979
F -1.6921 3.4404 0.9639
F 0.0735 3.5356 2.1959
C -1.1510 0.0771 -0.2923
H 0.2909 -4.2250 0.7961
H -0.2407 -3.6125 2.2678
H 0.1226 -0.6184 1.3046
H 0.7302 -1.5212 -1.5480
H 1.7380 -1.8318 -0.1360
H 2.6049 0.1030 -1.4543
H 2.1296 0.5940 0.1611
H 0.4752 0.9473 -2.3804
H 1.2759 2.2308 -1.4817
H -1.1585 2.1058 -0.9863
H -2.0049 0.2181 0.3678
H -1.5183 -0.2973 -1.2505

CC(C)[C@H]1C[C@H]1/C=C/c1cccs1, C12H16S

Vibrational wavenumbers, cm⁻¹: 24, 41, 59, 89, 105, 160, 218, 232, 251, 272, 281, 305, 337, 390, 437, 473, 513, 567, 599, 626, 698, 702, 761, 765, 819, 846, 856, 866, 878, 912, 914, 932, 962, 971, 985, 998, 1043, 1058, 1062, 1098, 1132, 1160, 1174, 1196, 1211, 1231, 1246, 1257, 1293, 1314, 1334, 1353, 1371, 1403, 1415, 1421, 1439, 1479, 1494, 1497, 1499, 1510, 1518, 1566, 1697, 3025, 3027, 3032, 3097, 3103, 3112, 3113, 3131, 3133, 3141, 3149, 3162, 3208, 3224, 3227, 3254
Zero-point energy: 649 kJ/mol
Entropy at 298.15 K (vibrations below 60 cm^-1 counted as 60): 486.6 J/(mol K)
Rotational constants (GHz): 1.579, 0.296, 0.276

29
CC(C)[C@H]1C[C@H]1/C=C/c1cccs1 C12H16S
C -0.7045 2.5214 -0.4469
C -0.4337 1.6568 -1.6722
C -0.5158 2.4768 -2.9548
C -1.4055 0.5042 -1.7364
C -1.0228 -0.7894 -2.3816
C -1.2390 -0.7363 -0.8824
C -0.0979 -0.8923 0.0298
C -0.1878 -1.4671 1.2376
C 0.9038 -1.6515 2.1763
C 0.8256 -2.2315 3.4180
C 2.0691 -2.2619 4.1042
C 3.0772 -1.7039 3.3735
S 2.5208 -1.1408 1.8520
H -1.7163 2.9298 -0.4890
H -0.6137 1.9400 0.4704
H -0.0081 3.3586 -0.3947
H 0.5793 1.2523 -1.5942
H -1.5137 2.9047 -3.0672
H 0.2007 3.2980 -2.9430
H -0.3153 1.8580 -3.8293
H -2.4364 0.8129 -1.8726
H 0.0023 -0.8854 -2.7141
H -1.7480 -1.3215 -2.9780
H -2.1593 -1.1776 -0.5230
H 0.8654 -0.5237 -0.3094
H -1.1493 -1.8394 1.5759
H -0.0992 -2.6202 3.8178
H 2.2084 -2.6772 5.0901
H 4.1137 -1.5939 3.6429